Bonds broken and formed, calculated (gas phase, 298.15 K, bond dissociation enthalpies in kcal/mol, ±0.5 kcal/mol)

SCCCCCl + OO → O + OC(S)CCCCl; broken H-C in SCCCCCl 93.9, O-O in OO 50.1; formed H-O in O 118.6, C-O in OC(S)CCCCl 91.0; ΔH 144.0 - 209.6 = -65.6 kcal/mol